## Bonds broken and formed, computed (isolated molecules, 298.15 K, bond dissociation enthalpies in kcal/mol, ±0.6 kcal/mol)

C=CCC=Cc1cccc(S)c1 + hydrogen bromide (Br) -> Sc1cccc(C=CCBr)c1 + ethylene (C=C)
Broken: C-C in C=CCC=Cc1cccc(S)c1 81.3, Br-H in hydrogen bromide (Br) 87.2
Formed: C-Br in Sc1cccc(C=CCBr)c1 52.0, C-H in ethylene (C=C) 110.5
ΔH = 168.5 - 162.5 = 6.0 kcal/mol

C=Cc1cccc(-c2cccs2)c1 + hydrogen ([H][H]) -> (2-thienyl)benzene (c1ccc(-c2cccs2)cc1) + ethylene (C=C)
Broken: C-C in C=Cc1cccc(-c2cccs2)c1 115.6, H-H in hydrogen ([H][H]) 104.1
Formed: C-H in (2-thienyl)benzene (c1ccc(-c2cccs2)cc1) 112.3, C-H in ethylene (C=C) 110.5
ΔH = 219.7 - 222.8 = -3.1 kcal/mol

C=Cc1cccc(C(C)(C)C)c1 + hydrogen chloride (Cl) -> C=Cc1cccc(C(C)(C)CCl)c1 + hydrogen ([H][H])
Broken: C-H in C=Cc1cccc(C(C)(C)C)c1 102.0, Cl-H in hydrogen chloride (Cl) 103.0
Formed: C-Cl in C=Cc1cccc(C(C)(C)CCl)c1 85.3, H-H in hydrogen ([H][H]) 104.1
ΔH = 205.0 - 189.4 = 15.6 kcal/mol